**Calculated isomers (gas phase, 298.15 K)**

C9H15NOSi (±0.02 eV):

| isomer | relative enthalpy (eV) |
| --- | --- |
| C[Si](C)(C)c1ncccc1CO | 0.000 |
| CN(C)C[SiH2]Oc1ccccc1 | 0.320 |
| CN(C)[SiH2]COc1ccccc1 | 1.054 |
| COc1ccc([SiH2]CCN)cc1 | 1.132 |
| C#CC[C@H]1NC(=O)[C@@H]1[Si](C)(C)C | 1.411 |
| CC#C[C@H]1C(=O)N[C@H]1[Si](C)(C)C | 1.578 |

C8H9NO2 (±0.009 eV):

| isomer | relative enthalpy (eV) |
| --- | --- |
| C=C(C)COC(=O)/C=C/C#N | 0.000 |
| C=C(C)COC(=O)/C=C\C#N | 0.076 |

C8H11F (±0.008 eV):

| isomer | relative enthalpy (eV) |
| --- | --- |
| C[C@@H]1C=C[C@H](CF)C=C1 | 0.000 |
| C[C@@H]1C=C[C@@H](CF)C=C1 | 0.000 |

C12H12N4O2S (±0.013 eV):

| isomer | relative enthalpy (eV) |
| --- | --- |
| CC(=O)Nc1ccnc([C@H](O)[C@H]2Cc3snnc32)c1 | 0.000 |
| CC(=O)Nc1ccnc([C@H](O)[C@@H]2Cc3snnc32)c1 | 0.083 |